# Binding of pairs of molecules, calculated (gas phase, best geometry found, against the relaxed molecules far apart, from a machine-learned potential, ±0.1 kcal/mol)

pair                                              energy gained on contact (kcal/mol)  closest contact
CB(C)CS with CF (fluoromethane)                   3.1                                  H···F 2.26 Å
CC(=O)[O-] (acetate) with OO (hydrogen peroxide)  30.5                                 O···H 1.73 Å

19
CB(C)CS and CF, energy gained on contact 3.1 kcal/mol
C 0.372 0.528 1.249
B -1.006 -0.050 0.747
C -2.190 0.913 0.364
C -1.238 -1.593 0.740
S -0.658 -1.640 -1.013
H 0.233 0.795 2.304
H 0.670 1.446 0.741
H 1.201 -0.179 1.211
H -3.005 0.425 -0.170
H -1.869 1.781 -0.212
H -2.609 1.304 1.299
H -0.617 -2.250 1.341
H -2.265 -1.947 0.716
H 0.654 -1.631 -0.750
C 2.453 0.483 -1.744
F 2.694 -0.755 -1.164
H 2.770 0.444 -2.783
H 1.388 0.693 -1.678
H 3.021 1.233 -1.201

11
CC(=O)[O-] and OO, energy gained on contact 30.5 kcal/mol
C -1.682 0.319 -0.972
C -0.376 0.091 -0.210
O 0.671 0.034 -0.903
O -0.463 -0.045 1.035
H -2.024 -0.641 -1.361
H -2.450 0.719 -0.314
H -1.516 0.982 -1.819
O 2.721 -0.052 0.863
O 1.993 -0.828 1.868
H 2.058 -0.049 0.128
H 1.068 -0.530 1.685